Computed electron affinities of radicals (isolated molecules, 298.15 K, ±2 kJ/mol):

{"radical": "[CH2]C(=O)CNC(=O)CF", "anion": "[CH2-]C(=O)CNC(=O)CF", "electron_affinity_kj_per_mol": 232}
{"radical": "CC(=O)[CH]NC(=O)CF", "anion": "CC(=O)[CH-]NC(=O)CF", "electron_affinity_kj_per_mol": 190}
{"radical": "CC(=O)C[N]C(=O)CF", "anion": "CC(=O)C[N-]C(=O)CF", "electron_affinity_kj_per_mol": 327}
{"radical": "CC(=O)CNC(=O)[CH]F", "anion": "CC(=O)CNC(=O)[CH-]F", "electron_affinity_kj_per_mol": 167}
{"radical": "O=C([CH]Cc1ccccc1)OCC1CC1", "anion": "O=C([CH-]Cc1ccccc1)OCC1CC1", "electron_affinity_kj_per_mol": 177}
{"radical": "CSC1=CC=C(C(C)(C)C)[N]1", "anion": "CSc1ccc(C(C)(C)C)[n-]1", "electron_affinity_kj_per_mol": 207}